## Geometry, computed (gas phase, Å, at the energy minimum)

16
C3H8O3SSi
H -1.7451 -2.3476 0.4860
O 1.7631 1.6137 1.3977
S 0.6145 0.9057 0.9245
O -0.9195 -0.3245 -1.9281
O 0.0217 -0.1313 1.7250
C -0.6421 2.0745 0.5193
C -0.1519 -0.7298 -1.0754
Si -0.4746 -2.4363 -0.2459
H 1.2067 0.9390 -1.3729
H -0.2170 2.8497 -0.1118
H -1.4635 1.5643 0.0238
H 1.9123 -0.4202 -0.4364
H 0.6451 -2.8143 0.6298
C 1.0098 0.1570 -0.6423
H -0.5926 -3.3906 -1.3634
H -0.9670 2.4905 1.4701

Structure: CS(=O)(=O)CC(=O)[SiH3]

27
C13H10N2O2
H 2.7717 2.2899 -3.3356
H -0.5477 1.4144 -0.7829
N -0.0061 -0.1312 4.6974
H 2.8559 -0.0890 -4.0391
C -1.8679 0.1150 3.0712
C 0.2307 -0.2529 -1.9130
C 1.0960 1.9852 -2.0319
C 0.0731 -0.9981 1.2311
H -3.1282 0.1439 1.3758
H -2.5906 0.5317 3.7555
C 2.0612 1.5790 -2.9407
C 1.1992 -0.6711 -2.8246
O 1.2617 -0.6083 4.5318
H -2.1616 0.0335 -0.9448
H -2.3617 -1.6842 -0.6158
H 1.2188 -1.7102 -3.1202
H 1.0525 3.0166 -1.7118
C -1.1835 -0.6581 0.8348
C -0.5567 -0.2314 3.5071
C 0.3936 -0.7783 2.6008
C 0.1769 1.0765 -1.5079
O -0.6165 -1.2337 -1.4716
H 0.7978 -1.4079 0.5444
N 1.5156 -1.0070 3.2498
C -2.1462 -0.1050 1.7587
C 2.1082 0.2429 -3.3331
C -1.6461 -0.8622 -0.5855

Structure: c1ccc(OCc2ccc3nonc3c2)cc1

23
C10H10N2S
H -1.3648 -1.3270 -4.3322
H -1.0855 1.8933 -2.7503
C -0.8020 -0.2355 -2.7152
C 2.3416 0.5118 2.6242
C -0.1758 0.1255 0.0040
N -1.0484 -0.4078 -4.0743
C -0.4616 -1.3267 -1.9110
C -0.1537 -1.1452 -0.5721
C -0.7110 -0.1227 3.9671
H 1.7655 -1.1727 1.5083
H 0.0994 -2.0080 0.0306
C 1.5023 -0.1820 1.8579
H -0.4352 -2.3193 -2.3410
C -0.8279 1.0367 -2.1414
H -1.6109 0.3116 -4.4959
C 0.1621 0.3335 1.4545
N -0.3923 0.1718 5.0457
H 3.3038 0.1101 2.9045
H -0.5541 2.2022 -0.3713
H 2.0819 1.4936 2.9969
C -0.5238 1.2085 -0.7988
S -1.1804 -0.5390 2.3994
H 0.0709 1.3875 1.7102

Structure: C=C[C@H](SC#N)c1ccc(N)cc1

16
C5H7N3O
C -1.7686 0.9338 -0.5356
O 3.6684 -0.9644 1.1349
N 0.6619 1.3099 -0.5726
C 2.4901 -1.2471 1.2036
N 1.7433 0.7015 -0.0809
N -2.5450 -0.2638 -0.8536
C -0.3680 0.5520 -0.1852
H 2.1437 -2.1482 1.7312
H 2.6623 1.0741 -0.2411
H -1.7248 1.6782 -1.3351
H -2.1990 -0.6819 -1.7075
C 0.0710 -0.5618 0.5541
C 1.4466 -0.4289 0.6005
H -2.2382 1.4103 0.3263
H -3.5119 -0.0192 -1.0169
H -0.5318 -1.3446 0.9780

Structure: NCc1cc(C=O)[nH]n1